Computed conformers (isolated molecules, atoms numbered as in the SMILES, hydrogens last, ±0.1 kcal/mol):

Cc1cccc2cc(CO)[nH]c12

conformer: shape, ΔE (kcal/mol)
- 1: C7-C8-C9-O10 142°; C8-C9-O10-H22 171°, 0.00
- 2: C7-C8-C9-O10 128°; C8-C9-O10-H22 -58°, 0.06
- 3: C7-C8-C9-O10 20°; C8-C9-O10-H22 50°, 1.13

O=C(O)CC=C=Cc1cccs1

- 1: O1-C2-O3-H13 0°; O1-C2-C4-C5 12°; C2-C4-C5-C6 133°; C6-C7-C8-C9 -180°, 0.00
- 2: O1-C2-O3-H13 1°; O1-C2-C4-C5 -127°; C2-C4-C5-C6 118°; C6-C7-C8-C9 -179°, 0.53
- 3: O1-C2-O3-H13 0°; O1-C2-C4-C5 -5°; C2-C4-C5-C6 -128°; C6-C7-C8-C9 1°, 0.77
- 4: O1-C2-O3-H13 -1°; O1-C2-C4-C5 -3°; C2-C4-C5-C6 112°; C6-C7-C8-C9 0°, 0.82
- 5: O1-C2-O3-H13 0°; O1-C2-C4-C5 13°; C2-C4-C5-C6 134°; C6-C7-C8-C9 1°, 1.00

C=CO[C@@H](/C=C/C=O)[Si](C)(C)C

- 1: C1-C2-O3-C4 -4°; C2-O3-C4-C5 78°; O3-C4-C5-C6 14°; C5-C6-C7-O8 -180°; O3-C4-Si9-C10 -178°, 0.00
- 2: C1-C2-O3-C4 -175°; C2-O3-C4-C5 74°; O3-C4-C5-C6 12°; C5-C6-C7-O8 -179°; O3-C4-Si9-C10 -56°, 1.08
- 3: C1-C2-O3-C4 -5°; C2-O3-C4-C5 80°; O3-C4-C5-C6 11°; C5-C6-C7-O8 -3°; O3-C4-Si9-C10 60°, 1.48
- 4: C1-C2-O3-C4 -177°; C2-O3-C4-C5 75°; O3-C4-C5-C6 11°; C5-C6-C7-O8 -1°; O3-C4-Si9-C10 61°, 2.42
- 5: C1-C2-O3-C4 167°; C2-O3-C4-C5 127°; O3-C4-C5-C6 7°; C5-C6-C7-O8 -3°; O3-C4-Si9-C10 -59°, 3.80

C=CO[C@@H](/C=C\C=O)[Si](C)(C)C

- 1: C1-C2-O3-C4 0°; C2-O3-C4-C5 75°; O3-C4-C5-C6 -156°; C5-C6-C7-O8 -9°; O3-C4-Si9-C10 63°, 0.00
- 2: C1-C2-O3-C4 -1°; C2-O3-C4-C5 73°; O3-C4-C5-C6 -156°; C5-C6-C7-O8 -176°; O3-C4-Si9-C10 -64°, 1.12
- 3: C1-C2-O3-C4 -174°; C2-O3-C4-C5 73°; O3-C4-C5-C6 -152°; C5-C6-C7-O8 -11°; O3-C4-Si9-C10 61°, 1.86
- 4: C1-C2-O3-C4 4°; C2-O3-C4-C5 141°; O3-C4-C5-C6 -153°; C5-C6-C7-O8 -10°; O3-C4-Si9-C10 64°, 2.17
- 5: C1-C2-O3-C4 167°; C2-O3-C4-C5 130°; O3-C4-C5-C6 -155°; C5-C6-C7-O8 -9°; O3-C4-Si9-C10 62°, 2.82